# Computed isomers (isolated molecules, 298.15 K, from a machine-learned potential, ±0.2 kcal/mol)

## C14H18N2O5

| isomer | ΔH relative to the lowest isomer listed (kcal/mol) |
| --- | --- |
| N[C@@H]1CCC[C@H](C(=O)CC(=O)O)[C@H]1NC(=O)c1ccoc1 | 2.2 |
| N[C@@H]1CCC[C@@H](C(=O)CC(=O)O)[C@@H]1NC(=O)c1ccoc1 | 1.8 |
| N[C@@H]1CCC[C@@H](C(=O)CC(=O)O)[C@H]1NC(=O)c1ccoc1 | 0.2 |
| N[C@@H]1CCC[C@H](C(=O)CC(=O)O)[C@@H]1NC(=O)c1ccoc1 | 0.0 |

## C8H12O4

| isomer | ΔH relative to the lowest isomer listed (kcal/mol) |
| --- | --- |
| CC(C)CC(=O)/C=C(/O)C(=O)O | 0.6 |
| CC(C)CC(=O)/C=C(\O)C(=O)O | 0.0 |

## C8H14O3

| isomer | ΔH relative to the lowest isomer listed (kcal/mol) |
| --- | --- |
| CC[C@@H]1C(=O)OC[C@@H]1COC | 0.9 |
| CC[C@@H]1C(=O)OC[C@H]1COC | 0.0 |

## C8H12S

| isomer | ΔH relative to the lowest isomer listed (kcal/mol) |
| --- | --- |
| C=C(C)C(=C)/C=C\SC | 0.1 |
| C=C(C)C(=C)/C=C/SC | 0.0 |

## C10H20NO3PS

| isomer | ΔH relative to the lowest isomer listed (kcal/mol) |
| --- | --- |
| CP(C)N1C[C@@H]2OC[C@H](O)C[C@]2(O)CCS1 | 3.9 |
| CP(C)N1C[C@@H]2OC[C@@H](O)C[C@@]2(O)CCS1 | 3.8 |
| CP(C)N1C[C@@H]2OC[C@@H](O)C[C@]2(O)CCS1 | 3.7 |
| CP(C)N1C[C@@H]2OC[C@H](O)C[C@@]2(O)CCS1 | 0.0 |

## C7H10O2

| isomer | ΔH relative to the lowest isomer listed (kcal/mol) |
| --- | --- |
| C/C=C\[C@@H](C=O)C(C)=O | 0.7 |
| C/C=C/[C@@H](C=O)C(C)=O | 0.0 |

## C8H15BrO

| isomer | ΔH relative to the lowest isomer listed (kcal/mol) |
| --- | --- |
| CC(C)(C)C[C@@H](Br)[C@H]1CO1 | 1.0 |
| CC(C)(C)C[C@@H](Br)[C@@H]1CO1 | 0.0 |

## C9H12

| isomer | ΔH relative to the lowest isomer listed (kcal/mol) |
| --- | --- |
| C#CCC/C=C\C1CC1 | 0.2 |
| C#CCC/C=C/C1CC1 | 0.0 |